## Proton affinities, computed (isolated molecules, 298.15 K, ±2 kJ/mol)

### C=Cc1ccnc(CC)n1

ion formed: atom, proton affinity (kJ/mol)
- C=Cc1cc[nH+]c(CC)n1: N, 938.3
- C=Cc1ccnc(CC)[nH+]1: N, 929.3

### Cc1nn[nH]c1CN

- Cc1[nH+]n[nH]c1CN: N, 948.1
- Cc1n[nH+][nH]c1CN: N, 904.1
- Cc1nn[nH]c1C[NH3+]: N, 866.3

### O=C(CCCO)CC1CCC1

- OCCCC(=[OH+])CC1CCC1: O, 908.7